# Conformers (calculated, gas phase, atoms numbered as in the SMILES, hydrogens last, machine-learned potential, ±0.4 kJ/mol)

## NC[C@@H]1O[C@@H](S)C[C@H]2CCC[C@H]21

conformer,shape,ΔE (kJ/mol)
1,H13-N1-C2-C3 53°; N1-C2-C3-O4 -64°; O4-C5-S6-H19 -64°,0.0
2,H13-N1-C2-C3 176°; N1-C2-C3-O4 -67°; O4-C5-S6-H19 -64°,1.4
3,H13-N1-C2-C3 -179°; N1-C2-C3-O4 60°; O4-C5-S6-H19 -62°,1.7
4,H13-N1-C2-C3 -65°; N1-C2-C3-O4 -62°; O4-C5-S6-H19 84°,4.7
5,H13-N1-C2-C3 -66°; N1-C2-C3-O4 -62°; O4-C5-S6-H19 82°,5.4

## NC[C@@H]1O[C@H](S)C[C@@H]2CCC[C@@H]21

conformer,shape,ΔE (kJ/mol)
1,H13-N1-C2-C3 176°; N1-C2-C3-O4 -64°; O4-C5-S6-H19 -73°; C2 on C3 equatorial; S6 on C5 equatorial; C9 on C8 equatorial; C11 on C12 axial,0.0
2,H13-N1-C2-C3 54°; N1-C2-C3-O4 -60°; O4-C5-S6-H19 -72°; C2 on C3 equatorial; S6 on C5 equatorial; C9 on C8 equatorial; C11 on C12 axial,0.6
3,H13-N1-C2-C3 73°; N1-C2-C3-O4 -177°; O4-C5-S6-H19 -73°; C2 on C3 equatorial; S6 on C5 equatorial; C9 on C8 equatorial; C11 on C12 axial,5.4
4,H13-N1-C2-C3 58°; N1-C2-C3-O4 -178°; O4-C5-S6-H19 -73°; C2 on C3 equatorial; S6 on C5 equatorial; C9 on C8 equatorial; C11 on C12 axial,6.6
5,H13-N1-C2-C3 178°; N1-C2-C3-O4 -65°; O4-C5-S6-H19 -177°; C2 on C3 equatorial; S6 on C5 equatorial; C9 on C8 equatorial; C11 on C12 axial,7.4

## NC[C@@H]1OC[C@@H](B(O)O)[C@@H]2CCC[C@@H]21

conformer,shape,ΔE (kJ/mol)
1,H15-N1-C2-C3 -76°; N1-C2-C3-O4 -179°; C5-C6-B7-O8 118°; C6-B7-O8-H23 1°; C6-B7-O9-H24 179°; C2 on C3 equatorial; B7 on C6 equatorial; C11 on C10 equatorial; C13 on C14 axial,0.0
2,H15-N1-C2-C3 167°; N1-C2-C3-O4 -178°; C5-C6-B7-O8 -135°; C6-B7-O8-H23 -178°; C6-B7-O9-H24 -1°; C2 on C3 equatorial; B7 on C6 equatorial; C11 on C10 equatorial; C13 on C14 axial,2.6
3,H15-N1-C2-C3 65°; N1-C2-C3-O4 50°; C5-C6-B7-O8 124°; C6-B7-O8-H23 2°; C6-B7-O9-H24 179°; C2 on C3 equatorial; B7 on C6 equatorial; C11 on C10 equatorial; C13 on C14 axial,3.3
4,H15-N1-C2-C3 177°; N1-C2-C3-O4 -64°; C5-C6-B7-O8 -67°; C6-B7-O8-H23 -3°; C6-B7-O9-H24 2°; C2 on C3 equatorial; B7 on C6 equatorial; C11 on C10 equatorial; C13 on C14 axial,5.2
5,H15-N1-C2-C3 -172°; N1-C2-C3-O4 -177°; C5-C6-B7-O8 -142°; C6-B7-O8-H23 -178°; C6-B7-O9-H24 178°; C2 on C3 equatorial; B7 on C6 equatorial; C11 on C10 equatorial; C13 on C14 axial,12.3

## NC[C@@H]1OC[C@@H](B(O)O)[C@@H]2CCC[C@H]21

conformer,shape,ΔE (kJ/mol)
1,H15-N1-C2-C3 52°; N1-C2-C3-O4 -59°; C5-C6-B7-O8 61°; C6-B7-O8-H23 180°; C6-B7-O9-H24 0°; C2 on C3 equatorial; B7 on C6 equatorial; C11 on C10 equatorial; C13 on C14 equatorial,0.0
2,H15-N1-C2-C3 -52°; N1-C2-C3-O4 61°; C5-C6-B7-O8 -158°; C6-B7-O8-H23 2°; C6-B7-O9-H24 178°; C2 on C3 equatorial; B7 on C6 equatorial; C11 on C10 equatorial; C13 on C14 equatorial,1.8
3,H15-N1-C2-C3 -60°; N1-C2-C3-O4 64°; C5-C6-B7-O8 110°; C6-B7-O8-H23 -178°; C6-B7-O9-H24 179°; C2 on C3 equatorial; B7 on C6 equatorial; C11 on C10 equatorial; C13 on C14 equatorial,13.0
4,H15-N1-C2-C3 -177°; N1-C2-C3-O4 63°; C5-C6-B7-O8 179°; C6-B7-O8-H23 179°; C6-B7-O9-H24 -179°; C2 on C3 equatorial; B7 on C6 equatorial; C11 on C10 equatorial; C13 on C14 equatorial,14.2
5,H15-N1-C2-C3 164°; N1-C2-C3-O4 -166°; C5-C6-B7-O8 -162°; C6-B7-O8-H23 1°; C6-B7-O9-H24 -1°; C2 on C3 equatorial; B7 on C6 equatorial; C11 on C10 equatorial; C13 on C14 equatorial,19.4

## NC[C@@H]1OC[C@@H](B(O)O)[C@H]2CCC[C@@H]21

conformer,shape,ΔE (kJ/mol)
1,H15-N1-C2-C3 -68°; N1-C2-C3-O4 -50°; C5-C6-B7-O8 -152°; C6-B7-O8-H23 1°; C6-B7-O9-H24 1°; C2 on C3 axial; B7 on C6 axial; C11 on C10 equatorial; C13 on C14 equatorial; hydrogen bond O9-H···O4 1.98 Å,0.0
2,H15-N1-C2-C3 -173°; N1-C2-C3-O4 -150°; C5-C6-B7-O8 29°; C6-B7-O8-H23 1°; C6-B7-O9-H24 1°; C2 on C3 axial; B7 on C6 axial; C11 on C10 equatorial; C13 on C14 equatorial; hydrogen bond O8-H···O4 1.98 Å,5.7
3,H15-N1-C2-C3 169°; N1-C2-C3-O4 -55°; C5-C6-B7-O8 115°; C6-B7-O8-H23 -179°; C6-B7-O9-H24 0°; C2 on C3 axial; B7 on C6 axial; C11 on C10 equatorial; C13 on C14 equatorial,9.7
4,H15-N1-C2-C3 -175°; N1-C2-C3-O4 60°; C5-C6-B7-O8 40°; C6-B7-O8-H23 178°; C6-B7-O9-H24 -177°,28.3

## NC[C@@H]1OC[C@@H](B(O)O)[C@H]2CCC[C@H]21

conformer,shape,ΔE (kJ/mol)
1,H15-N1-C2-C3 -51°; N1-C2-C3-O4 58°; C5-C6-B7-O8 -173°; C6-B7-O8-H23 1°; C6-B7-O9-H24 179°; C2 on C3 equatorial; B7 on C6 equatorial; C11 on C10 axial; C13 on C14 equatorial,0.0
2,H15-N1-C2-C3 59°; N1-C2-C3-O4 -63°; C5-C6-B7-O8 -2°; C6-B7-O8-H23 -179°; C6-B7-O9-H24 -180°; C2 on C3 equatorial; B7 on C6 equatorial; C11 on C10 axial; C13 on C14 equatorial,7.3
3,H15-N1-C2-C3 -179°; N1-C2-C3-O4 62°; C5-C6-B7-O8 -179°; C6-B7-O8-H23 0°; C6-B7-O9-H24 0°; C2 on C3 equatorial; B7 on C6 equatorial; C11 on C10 axial; C13 on C14 equatorial,9.8
4,H15-N1-C2-C3 -60°; N1-C2-C3-O4 61°; C5-C6-B7-O8 2°; C6-B7-O8-H23 180°; C6-B7-O9-H24 -179°; C2 on C3 equatorial; B7 on C6 equatorial; C11 on C10 axial; C13 on C14 equatorial,10.1
5,H15-N1-C2-C3 66°; N1-C2-C3-O4 58°; C5-C6-B7-O8 0°; C6-B7-O8-H23 -179°; C6-B7-O9-H24 -179°; C2 on C3 equatorial; B7 on C6 equatorial; C11 on C10 axial; C13 on C14 equatorial,10.3